Calculated positions (Å) and forces (eV/Å, ±0.009), distorted molecules. Atoms in the order of the SMILES, hydrogens last

# CO[C@@](O)(Cc1ccc([N+](=O)[O-])cc1)[S@](C)=O

Energy above the relaxed shape: 0.59 eV

atom,x (Å),y (Å),z (Å),Fx (eV/Å),Fy (eV/Å),Fz (eV/Å)
C1,-2.42,-1.06,2.26,1.71,0.06,3.17
O2,-1.54,0.01,1.95,-0.62,0.03,0.43
C3,-0.18,-0.28,1.95,0.70,-0.65,-0.63
O4,0.30,-0.85,3.11,-0.59,0.52,-0.56
C5,0.24,-1.18,0.77,-0.26,2.13,-0.08
C6,0.09,-0.52,-0.61,0.41,-1.19,0.56
C7,1.04,-0.79,-1.56,1.69,0.06,-1.80
C8,1.02,-0.27,-2.89,-0.36,-0.90,2.65
C9,-0.09,0.50,-3.15,-0.13,0.40,-1.00
N10,-0.20,1.04,-4.50,2.87,-0.49,-0.66
O11,0.74,0.86,-5.28,0.15,-0.54,0.43
O12,-1.14,1.68,-4.81,-3.00,1.46,-0.17
C13,-1.09,0.82,-2.25,0.97,-1.37,0.57
C14,-0.99,0.23,-0.99,-2.28,1.68,1.01
S15,0.49,1.50,1.95,0.25,-0.31,0.88
C16,2.17,1.11,1.47,0.46,-0.04,-0.60
O17,0.57,1.70,3.45,-0.12,0.13,-0.67
H18,-2.43,-1.77,1.51,-0.36,-1.34,-1.79
H19,-2.06,-1.61,3.21,-0.48,0.93,-1.28
H20,-3.38,-0.64,2.48,-0.61,0.30,-0.14
H21,0.31,-0.07,3.71,0.22,-0.01,0.47
H22,-0.40,-2.02,0.83,-0.39,-1.03,-0.01
H23,1.26,-1.46,0.93,0.37,-0.35,0.00
H24,1.92,-1.40,-1.31,-0.35,0.13,0.11
H25,1.80,-0.50,-3.59,-0.09,0.10,-0.24
H26,-1.90,1.41,-2.57,-0.71,0.52,-0.11
H27,-1.79,0.46,-0.22,1.02,-0.32,-1.07
H28,2.79,1.99,1.69,-0.35,-0.21,-0.28
H29,2.52,0.29,2.09,-0.08,-0.15,0.18
H30,2.21,0.80,0.40,-0.02,0.45,0.64

# N#C/C(CC=O)=N\O

Energy above the relaxed shape: 0.80 eV

atom,x (Å),y (Å),z (Å),Fx (eV/Å),Fy (eV/Å),Fz (eV/Å)
N1,0.99,1.48,-2.15,-1.91,-1.81,5.22
C2,0.57,1.08,-1.07,3.19,3.38,-8.45
C3,0.12,0.50,0.05,-3.16,-0.28,6.35
C4,0.50,-0.89,0.45,1.04,-0.07,-1.27
C5,-0.23,-1.89,-0.44,0.77,-0.78,0.35
O6,-1.06,-1.62,-1.27,0.39,-0.14,0.44
N7,-0.69,1.13,0.95,2.70,-0.51,-3.20
O8,-0.82,2.46,0.51,-0.88,-0.43,1.25
H9,0.22,-1.08,1.47,-0.27,0.01,0.56
H10,1.63,-1.07,0.39,-1.49,0.20,-0.14
H11,0.14,-2.93,-0.20,-0.62,0.29,-0.49
H12,-1.36,2.81,1.23,0.24,0.14,-0.61

# NC[SiH2]c1ccncc1

Energy above the relaxed shape: 0.34 eV

atom,x (Å),y (Å),z (Å),Fx (eV/Å),Fy (eV/Å),Fz (eV/Å)
N1,0.63,-1.74,-1.77,-0.02,0.75,0.68
C2,0.50,-0.33,-2.29,1.51,-1.99,-2.18
Si3,-0.82,0.56,-1.42,-0.73,0.42,-0.22
C4,-0.46,0.47,0.37,1.03,1.35,1.84
C5,0.27,1.52,1.06,-1.33,-2.02,-1.82
C6,0.55,1.35,2.39,0.32,0.27,1.01
N7,0.18,0.30,3.14,-0.15,-0.06,-0.81
C8,-0.50,-0.67,2.49,0.53,0.13,2.28
C9,-0.82,-0.61,1.17,-1.50,-1.42,-2.14
H10,1.31,-2.28,-2.29,-0.12,0.33,0.08
H11,0.94,-1.70,-0.79,-0.16,-0.15,-0.72
H12,0.29,-0.45,-3.41,-0.12,0.32,1.28
H13,1.49,0.18,-2.31,-0.42,0.13,0.32
H14,-2.14,-0.07,-1.65,0.01,0.00,-0.09
H15,-0.80,1.96,-1.86,-0.08,0.12,0.03
H16,0.57,2.38,0.50,0.20,0.46,0.08
H17,1.10,2.14,2.89,0.04,-0.06,0.26
H18,-0.79,-1.50,3.14,0.07,0.27,-0.53
H19,-1.43,-1.46,0.72,0.91,1.14,0.64